## Computed enthalpies of isomers (gas phase, 298.15 K)

### C7H7BN2O2 (±2 kJ/mol)

| isomer | ΔH relative to the lowest isomer listed (kJ/mol) |
| --- | --- |
| OB(O)n1ncc2ccccc21 | 0.0 |
| N#Cc1cccc(B(O)O)c1N | 42.4 |

### C8H11F3O3 (±1 kJ/mol)

| isomer | ΔH relative to the lowest isomer listed (kJ/mol) |
| --- | --- |
| CC(C)[C@H]1COC(=O)[C@@H]1OC(F)(F)F | 0.0 |
| CC(C)[C@H]1COC(=O)[C@H]1OC(F)(F)F | 1.8 |

### C16H21ClN4O3 (±4 kJ/mol)

| isomer | ΔH relative to the lowest isomer listed (kJ/mol) |
| --- | --- |
| CO[C@]12N[C@@]1(N)CC[C@@H]2NC(=O)Nc1cc(C)c(Cl)cc1C(C)=O | 0.0 |
| Cc1cnc(/C=N/O)c(NC(=O)[C@H]2CCN[C@H]3CCO[C@@]3(Cl)C2)c1 | 94.2 |
| CN[C@]1(Oc2ccc3ncnnc3c2O)CCCC[C@]1(Cl)CCO | 131.9 |
| CC(C)(COC(=O)O)[C@H](CC#Cc1cnccn1)[C@@H]1NCN[C@H]1Cl | 144.3 |

### C14H18 (±1 kJ/mol)

| isomer | ΔH relative to the lowest isomer listed (kJ/mol) |
| --- | --- |
| C=CC[C@H]1CC[C@@H]1Cc1ccccc1 | 0.0 |
| C=CC[C@H]1CC[C@H]1Cc1ccccc1 | 8.5 |

### C9H11NO (±0.9 kJ/mol)

| isomer | ΔH relative to the lowest isomer listed (kJ/mol) |
| --- | --- |
| CO/C=C/c1ccc(N)cc1 | 0.0 |
| CO/C=C\c1ccc(N)cc1 | 1.9 |

### C10H16N6 (±1.1 kJ/mol)

| isomer | ΔH relative to the lowest isomer listed (kJ/mol) |
| --- | --- |
| C(=N\[C@]12CCCN[C@H]1CCC2)/c1nn[nH]n1 | 0.0 |
| C(=N\[C@]12CCCN[C@@H]1CCC2)/c1nn[nH]n1 | 10.5 |
| C(=N/[C@]12CCCN[C@@H]1CCC2)/c1nn[nH]n1 | 19.8 |
| C(=N/[C@]12CCCN[C@H]1CCC2)/c1nn[nH]n1 | 20.7 |